Tautomers (computed, gas phase, 298.15 K, ±1.9 kJ/mol)

{"tautomer_a": "CC(N)C(=O)NCN(C)C", "tautomer_b": "CC(=N)C(O)NCN(C)C", "delta_h_a_to_b_kj_per_mol": 83, "delta_g_a_to_b_kj_per_mol": 83}
{"tautomer_a": "CC(N)C(=O)NCN(C)C", "tautomer_b": "C=C(N)C(O)NCN(C)C", "delta_h_a_to_b_kj_per_mol": 106, "delta_g_a_to_b_kj_per_mol": 108}
{"tautomer_a": "CC(N)C(=O)NCN(C)C", "tautomer_b": "CC(N)C(O)=NCN(C)C", "delta_h_a_to_b_kj_per_mol": 49, "delta_g_a_to_b_kj_per_mol": 49}
{"tautomer_a": "CC(N)C(=O)NCN(C)C", "tautomer_b": "CC(N)=C(O)NCN(C)C", "delta_h_a_to_b_kj_per_mol": 103, "delta_g_a_to_b_kj_per_mol": 104}